# Electron affinities of radicals (calculated, gas phase, 298.15 K, ±0.5 kcal/mol)

radical	anion	electron affinity (kcal/mol)
C[C](C=O)CCC#N	C[C-](C=O)CCC#N	47.5
CC(C=O)C[CH]C#N	CC(C=O)C[CH-]C#N	39.6
CC(C=O)C[CH]C(=O)O	CC(C=O)C[CH-]C(=O)O	47.2
CC(C=O)CCC([O])=O	CC(C=O)CCC(=O)[O-]	84.4
C[C](C=O)CF	C[C-](C=O)CF	50.0